# Computed reaction energies (isolated molecules, 298.15 K, from a machine-learned potential, ±0.7 kcal/mol)

{"reaction": "CC(O)=CC(Cl)c1ccccc1 + hydrogen chloride (Cl) ⇌ CC(O)=CCc1ccccc1 + chlorine (ClCl)", "delta_h_kcal_per_mol": 29.4}
{"reaction": "CC#CC(Cl)N(C=O)CCC(C)=O + hydrogen chloride (Cl) ⇌ CC#CCN(C=O)CCC(C)=O + chlorine (ClCl)", "delta_h_kcal_per_mol": 28.6}
{"reaction": "CC(=NO)C1CC(CN)OC1=O + water (O) ⇌ CC(=O)C1CC(CN)OC1=O + hydroxylamine (NO)", "delta_h_kcal_per_mol": 10.0}